Electron affinities of radicals, calculated (gas phase, 298.15 K, ±0.5 kcal/mol)

radical,anion,electron affinity (kcal/mol)
[O]C(=O)CF,O=C([O-])CF,87.5
O=C(O)[CH]F,O=C(O)[CH-]F,39.3
[C]#Cc1cc(OC)no1,[C-]#Cc1cc(OC)no1,85.1
CN(C)C1[N]C1C(=O)O,CN(C)C1[N-]C1C(=O)O,49.5
CN(C)C1N[C]1C(=O)O,CN(C)C1N[C-]1C(=O)O,40.8
CN(C)C1NC1C([O])=O,CN(C)C1NC1C(=O)[O-],87.6
[C]#CCN1C=CNC=C1,[C-]#CCN1C=CNC=C1,58.7
C#CCN1C=C[N]C=C1,C#CCN1C=C[N-]C=C1,14.7
CC(C)[CH]C(=O)CC=O,CC(C)[CH-]C(=O)CC=O,51.1
CC(C)CC(=O)[CH]C=O,CC(C)CC(=O)[CH-]C=O,67.2